Computed conformers (isolated molecules, atoms numbered as in the SMILES, hydrogens last, ±0.1 kcal/mol):

O=C(Nc1ccc2ccccc2c1)Nc1ncc[nH]1:

conformer,shape,relative energy (kcal/mol)
1,O1-C2-N3-C4 180°; C2-N3-C4-C5 133°; O1-C2-N14-C15 -2°; C2-N14-C15-N16 -180°; hydrogen bond N19-H···O1 2.04 Å,0.00
2,O1-C2-N3-C4 0°; C2-N3-C4-C5 179°; O1-C2-N14-C15 -179°; C2-N14-C15-N16 0°; hydrogen bond N3-H···N16 1.88 Å,0.14
3,O1-C2-N3-C4 0°; C2-N3-C4-C5 -180°; O1-C2-N14-C15 -1°; C2-N14-C15-N16 -179°; hydrogen bond N19-H···O1 2.05 Å,0.39
4,O1-C2-N3-C4 0°; C2-N3-C4-C5 1°; O1-C2-N14-C15 179°; C2-N14-C15-N16 0°; hydrogen bond N3-H···N16 1.88 Å,0.79
5,O1-C2-N3-C4 0°; C2-N3-C4-C5 0°; O1-C2-N14-C15 0°; C2-N14-C15-N16 180°; hydrogen bond N19-H···O1 2.06 Å,0.97

C=C(C)CC(=S)P(C)C:

conformer,shape,relative energy (kcal/mol)
1,C1-C2-C4-C5 124°; C2-C4-C5-S6 120°; C4-C5-P7-C8 -155°,0.00
2,C1-C2-C4-C5 -13°; C2-C4-C5-S6 91°; C4-C5-P7-C8 50°,0.98
3,C1-C2-C4-C5 -113°; C2-C4-C5-S6 61°; C4-C5-P7-C8 -64°,1.52
4,C1-C2-C4-C5 117°; C2-C4-C5-S6 -53°; C4-C5-P7-C8 -64°,1.57

CP(C)[C@H]1CCCC[C@H](C(=O)O)[C@H]1[N+](=O)[O-]:

conformer,shape,relative energy (kcal/mol)
1,C1-P2-C4-C5 162°; C8-C9-C10-O11 -96°; C9-C10-O12-H33 -178°; C9-C13-N14-O15 -176°,0.00
2,C1-P2-C4-C5 79°; C8-C9-C10-O11 -124°; C9-C10-O12-H33 180°; C9-C13-N14-O15 -153°,1.81
3,C1-P2-C4-C5 62°; C8-C9-C10-O11 -97°; C9-C10-O12-H33 -178°; C9-C13-N14-O15 -174°,1.88
4,C1-P2-C4-C5 52°; C8-C9-C10-O11 -75°; C9-C10-O12-H33 -177°; C9-C13-N14-O15 -154°,2.81

CP(C)[C@H]1CCCC[C@@H](C(=O)O)[C@H]1[N+](=O)[O-]:

conformer,shape,relative energy (kcal/mol)
1,C1-P2-C4-C5 80°; C8-C9-C10-O11 -16°; C9-C10-O12-H33 180°; C9-C13-N14-O15 -157°,0.00
2,C1-P2-C4-C5 80°; C8-C9-C10-O11 162°; C9-C10-O12-H33 -178°; C9-C13-N14-O15 23°,0.26
3,C1-P2-C4-C5 -21°; C8-C9-C10-O11 -11°; C9-C10-O12-H33 178°; C9-C13-N14-O15 -41°,0.63
4,C1-P2-C4-C5 70°; C8-C9-C10-O11 -7°; C9-C10-O12-H33 180°; C9-C13-N14-O15 -162°,0.72
5,C1-P2-C4-C5 163°; C8-C9-C10-O11 -13°; C9-C10-O12-H33 179°; C9-C13-N14-O15 -27°,1.02

CP(C)[C@H]1CCCC[C@@H](C(=O)O)[C@@H]1[N+](=O)[O-]:

conformer,shape,relative energy (kcal/mol)
1,C1-P2-C4-C5 56°; C8-C9-C10-O11 -68°; C9-C10-O12-H33 180°; C9-C13-N14-O15 156°,0.00
2,C1-P2-C4-C5 161°; C8-C9-C10-O11 103°; C9-C10-O12-H33 179°; C9-C13-N14-O15 -25°,0.80
3,C1-P2-C4-C5 160°; C8-C9-C10-O11 -17°; C9-C10-O12-H33 176°; C9-C13-N14-O15 -11°,0.95
4,C1-P2-C4-C5 55°; C8-C9-C10-O11 102°; C9-C10-O12-H33 178°; C9-C13-N14-O15 -44°,1.68
5,C1-P2-C4-C5 167°; C8-C9-C10-O11 -104°; C9-C10-O12-H33 -180°; C9-C13-N14-O15 -59°,2.49

CSc1nc(Cn2cncn2)ncc1/C=C/c1cc[nH]n1:

conformer,shape,relative energy (kcal/mol)
1,C1-S2-C3-N4 -5°; N4-C5-C6-N7 17°; C5-C6-N7-C8 -89°; C13-C14-C15-C16 -32°; C15-C16-C17-C18 -3°,0.00
2,C1-S2-C3-N4 -2°; N4-C5-C6-N7 -130°; C5-C6-N7-C8 -92°; C13-C14-C15-C16 -30°; C15-C16-C17-C18 -1°,1.15
3,C1-S2-C3-N4 -1°; N4-C5-C6-N7 -108°; C5-C6-N7-C8 -91°; C13-C14-C15-C16 -30°; C15-C16-C17-C18 0°,1.29
4,C1-S2-C3-N4 -5°; N4-C5-C6-N7 113°; C5-C6-N7-C8 87°; C13-C14-C15-C16 -33°; C15-C16-C17-C18 177°,2.02